**Vibrations, calculated (gas phase, harmonic)**

c1cc2cc(OC[C@@H]3OCCCS3)ncc2[nH]1, C12H14N2O2S

Frequencies (harmonic, cm-1): 19, 26, 46, 104, 119, 187, 220, 222, 244, 277, 332, 343, 357, 376, 397, 417, 449, 466, 512, 561, 578, 609, 660, 682, 689, 705, 746, 780, 783, 804, 858, 866, 872, 885, 908, 910, 931, 950, 1000, 1016, 1054, 1066, 1084, 1091, 1119, 1133, 1152, 1180, 1214, 1233, 1239, 1265, 1285, 1305, 1312, 1316, 1327, 1336, 1345, 1368, 1385, 1410, 1421, 1450, 1471, 1476, 1484, 1492, 1506, 1507, 1548, 1615, 1676, 2986, 3030, 3034, 3037, 3079, 3094, 3110, 3113, 3142, 3165, 3216, 3253, 3272, 3699
Zero-point energy: 157.2 kcal/mol
Entropy at 298.15 K (vibrations below 60 cm^-1 counted as 60): 501.2 J/(mol K)
Rotational constants (GHz): 1.112, 0.195, 0.192

F/C(=C/c1ccc(C(F)(F)F)cc1)C1CC1, C12H10F4

Frequencies (harmonic, cm-1): 5, 36, 50, 61, 117, 129, 190, 219, 246, 257, 285, 339, 401, 411, 435, 441, 515, 578, 588, 608, 617, 644, 668, 732, 760, 781, 802, 833, 841, 858, 866, 892, 917, 954, 980, 995, 1037, 1056, 1073, 1089, 1092, 1128, 1137, 1176, 1193, 1207, 1207, 1211, 1226, 1268, 1323, 1332, 1344, 1359, 1432, 1450, 1471, 1510, 1559, 1618, 1667, 1728, 3154, 3162, 3181, 3186, 3194, 3208, 3212, 3214, 3245, 3260
Zero-point energy: 121.5 kcal/mol
Entropy at 298.15 K (vibrations below 60 cm^-1 counted as 60): 499.4 J/(mol K)
Rotational constants (GHz): 1.373, 0.208, 0.193

F/C(=C\c1ccc(C(F)(F)F)cc1)C1CC1, C12H10F4

Frequencies (harmonic, cm-1): 8, 26, 40, 68, 93, 118, 170, 192, 221, 293, 303, 335, 406, 413, 429, 471, 492, 527, 585, 604, 642, 645, 674, 754, 771, 791, 827, 844, 851, 855, 858, 883, 940, 960, 978, 996, 1036, 1057, 1083, 1090, 1095, 1129, 1136, 1175, 1182, 1204, 1206, 1213, 1226, 1251, 1322, 1346, 1360, 1362, 1426, 1450, 1473, 1517, 1558, 1619, 1666, 1737, 3154, 3159, 3165, 3183, 3196, 3205, 3213, 3242, 3247, 3255
Zero-point energy: 121.5 kcal/mol
Entropy at 298.15 K (vibrations below 60 cm^-1 counted as 60): 502.1 J/(mol K)
Rotational constants (GHz): 1.742, 0.189, 0.179

N#CN1CCO[C@@H](S)C1, C5H8N2OS

Frequencies (harmonic, cm-1): 77, 143, 164, 226, 298, 324, 342, 397, 446, 518, 539, 588, 647, 689, 789, 868, 893, 950, 1001, 1048, 1054, 1123, 1150, 1192, 1197, 1252, 1300, 1307, 1355, 1363, 1377, 1411, 1423, 1490, 1501, 1506, 2280, 2696, 3012, 3017, 3043, 3115, 3121, 3133, 3138
Zero-point energy: 83.6 kcal/mol
Entropy at 298.15 K (vibrations below 60 cm^-1 counted as 60): 379.7 J/(mol K)
Rotational constants (GHz): 2.289, 1.047, 0.848

NS(=O)(=O)[C@@]12CCCC[C@@H]1CSC2, C8H15NO2S2

Frequencies (harmonic, cm-1): 58, 68, 120, 161, 196, 199, 229, 264, 289, 306, 329, 358, 389, 418, 454, 472, 510, 526, 574, 611, 646, 678, 759, 770, 800, 844, 861, 866, 893, 908, 952, 959, 976, 1028, 1059, 1077, 1089, 1109, 1127, 1135, 1168, 1170, 1201, 1202, 1252, 1280, 1298, 1308, 1315, 1352, 1365, 1374, 1390, 1399, 1402, 1403, 1488, 1492, 1495, 1498, 1506, 1516, 1593, 3025, 3032, 3043, 3054, 3061, 3074, 3076, 3078, 3081, 3095, 3117, 3128, 3134, 3534, 3646
Zero-point energy: 148.3 kcal/mol
Entropy at 298.15 K (vibrations below 60 cm^-1 counted as 60): 460.3 J/(mol K)
Rotational constants (GHz): 0.865, 0.648, 0.489

NS(=O)(=O)[C@@]12CCCC[C@H]1CSC2, C8H15NO2S2

Frequencies (harmonic, cm-1): 29, 131, 141, 198, 206, 219, 259, 272, 299, 302, 352, 362, 385, 446, 464, 483, 489, 533, 569, 597, 613, 687, 729, 742, 788, 839, 862, 872, 885, 918, 949, 961, 974, 1071, 1078, 1095, 1100, 1105, 1125, 1132, 1153, 1173, 1188, 1206, 1236, 1254, 1288, 1302, 1314, 1349, 1368, 1375, 1387, 1396, 1400, 1404, 1487, 1494, 1495, 1502, 1506, 1510, 1601, 2979, 3015, 3023, 3048, 3058, 3069, 3069, 3084, 3105, 3112, 3120, 3123, 3128, 3518, 3639
Zero-point energy: 148.3 kcal/mol
Entropy at 298.15 K (vibrations below 60 cm^-1 counted as 60): 448.7 J/(mol K)
Rotational constants (GHz): 0.839, 0.699, 0.525